Bond lengths and angles, computed (isolated molecules, atoms numbered as in the SMILES, hydrogens last)

N#C[C@@H]1C[C@@]1(Oc1cccc(Oc2ccsc2)c1)S(N)(=O)=O

bond: length (Å)
N1#C2: 1.157
C2-C3: 1.438
C3-C4: 1.513
C4-C5: 1.491
C5-O6: 1.379
O6-C7: 1.388
C7:C8: 1.386
C8:C9: 1.390
C9:C10: 1.387
C10:C11: 1.391
C11-O12: 1.371
O12-C13: 1.375
C13:C14: 1.423
C14:C15: 1.363
C15:S16: 1.713
S16:C17: 1.710
C11:C18: 1.391
C5-S19: 1.785
S19-N20: 1.623
S19=O21: 1.423
S19=O22: 1.425
C5-C3: 1.515
C18:C7: 1.388
C17:C13: 1.364
C3-H23: 1.080
C4-H24: 1.080
C4-H25: 1.079
C8-H26: 1.079
C9-H27: 1.080
C10-H28: 1.080
C14-H29: 1.078
C15-H30: 1.076
C17-H31: 1.076
C18-H32: 1.077
N20-H33: 1.009
N20-H34: 1.010

angle: value (degrees)
N1-C2-C3: 179.4
C2-C3-C4: 119.3
C2-C3-C5: 116.9
C4-C3-C5: 59.0
C3-C4-C5: 60.6
C4-C5-O6: 121.4
C4-C5-S19: 119.0
C4-C5-C3: 60.4
O6-C5-S19: 113.5
O6-C5-C3: 116.4
S19-C5-C3: 115.6
C5-O6-C7: 119.4
O6-C7-C8: 115.0
O6-C7-C18: 122.9

N#C[C@@H]1C[C@@H]1C(=O)Nc1cccnn1

bond: length (Å)
N1#C2: 1.156
C2-C3: 1.440
C3-C4: 1.499
C4-C5: 1.496
C5-C6: 1.495
C6=O7: 1.215
C6-N8: 1.366
N8-C9: 1.395
C9:C10: 1.399
C10:C11: 1.375
C11:C12: 1.394
C12:N13: 1.328
N13:N14: 1.327
C5-C3: 1.525
N14:C9: 1.332
C3-H15: 1.079
C4-H16: 1.078
C4-H17: 1.079
C5-H18: 1.080
N8-H19: 1.008
C10-H20: 1.076
C11-H21: 1.080
C12-H22: 1.080

angle: value (degrees)
N1-C2-C3: 177.5
C2-C3-C4: 120.5
C2-C3-C5: 120.2
C4-C3-C5: 59.3
C3-C4-C5: 61.2
C4-C5-C6: 116.8
C4-C5-C3: 59.5
C6-C5-C3: 117.2
C5-C6-O7: 122.1
C5-C6-N8: 113.6
O7-C6-N8: 124.3
C6-N8-C9: 127.9
N8-C9-C10: 124.4
N8-C9-N14: 111.8

N#C[C@@H]1C[C@@H]1Cc1cnccc1C(F)(F)F

bond: length (Å)
N1#C2: 1.158
C2-C3: 1.437
C3-C4: 1.515
C4-C5: 1.491
C5-C6: 1.512
C6-C7: 1.508
C7:C8: 1.397
C8:N9: 1.334
N9:C10: 1.333
C10:C11: 1.388
C11:C12: 1.388
C12-C13: 1.505
C13-F14: 1.339
C13-F15: 1.333
C13-F16: 1.342
C5-C3: 1.518
C12:C7: 1.397
C3-H17: 1.079
C4-H18: 1.080
C4-H19: 1.078
C5-H20: 1.081
C6-H21: 1.088
C6-H22: 1.091
C8-H23: 1.083
C10-H24: 1.082
C11-H25: 1.079

angle: value (degrees)
N1-C2-C3: 178.1
C2-C3-C4: 117.8
C2-C3-C5: 119.1
C4-C3-C5: 58.9
C3-C4-C5: 60.6
C4-C5-C6: 120.1
C4-C5-C3: 60.5
C6-C5-C3: 120.9
C5-C6-C7: 112.2
C6-C7-C8: 119.4
C6-C7-C12: 124.1
C8-C7-C12: 116.5
C7-C8-N9: 124.8
C8-N9-C10: 117.2

N#C[C@@H]1C[C@@H]1OC(=O)c1cccc2[nH]nnc12

bond: length (Å)
N1#C2: 1.157
C2-C3: 1.436
C3-C4: 1.521
C4-C5: 1.479
C5-O6: 1.399
O6-C7: 1.348
C7=O8: 1.204
C7-C9: 1.484
C9:C10: 1.383
C10:C11: 1.408
C11:C12: 1.379
C12:C13: 1.398
C13:N14: 1.357
N14:N15: 1.350
N15:N16: 1.290
N16:C17: 1.381
C5-C3: 1.510
C17:C9: 1.411
C17:C13: 1.400
C3-H18: 1.079
C4-H19: 1.078
C4-H20: 1.079
C5-H21: 1.079
C10-H22: 1.080
C11-H23: 1.080
C12-H24: 1.080
N14-H25: 1.003

angle: value (degrees)
N1-C2-C3: 178.9
C2-C3-C4: 118.8
C2-C3-C5: 117.8
C4-C3-C5: 58.4
C3-C4-C5: 60.4
C4-C5-O6: 114.0
C4-C5-C3: 61.2
O6-C5-C3: 116.7
C5-O6-C7: 114.7
O6-C7-O8: 123.5
O6-C7-C9: 111.9
O8-C7-C9: 124.6
C7-C9-C10: 117.6
C7-C9-C17: 125.1

N#C[C@@H]1C[C@H]1OC(=O)c1cccc2[nH]nnc12

bond: length (Å)
N1#C2: 1.157
C2-C3: 1.437
C3-C4: 1.522
C4-C5: 1.478
C5-O6: 1.403
O6-C7: 1.346
C7=O8: 1.203
C7-C9: 1.486
C9:C10: 1.383
C10:C11: 1.408
C11:C12: 1.379
C12:C13: 1.398
C13:N14: 1.357
N14:N15: 1.350
N15:N16: 1.290
N16:C17: 1.380
C5-C3: 1.506
C17:C9: 1.411
C17:C13: 1.400
C3-H18: 1.079
C4-H19: 1.079
C4-H20: 1.078
C5-H21: 1.079
C10-H22: 1.080
C11-H23: 1.080
C12-H24: 1.080
N14-H25: 1.003

angle: value (degrees)
N1-C2-C3: 178.4
C2-C3-C4: 119.1
C2-C3-C5: 118.4
C4-C3-C5: 58.4
C3-C4-C5: 60.2
C4-C5-O6: 114.5
C4-C5-C3: 61.3
O6-C5-C3: 116.3
C5-O6-C7: 114.8
O6-C7-O8: 123.7
O6-C7-C9: 112.0
O8-C7-C9: 124.3
C7-C9-C10: 117.4
C7-C9-C17: 125.3

N#C[C@@H]1C[C@@H]1Oc1c(Br)cccc1NC(=O)c1ccnnc1

bond: length (Å)
N1#C2: 1.157
C2-C3: 1.435
C3-C4: 1.521
C4-C5: 1.486
C5-O6: 1.402
O6-C7: 1.378
C7:C8: 1.390
C8-Br9: 1.886
C8:C10: 1.388
C10:C11: 1.387
C11:C12: 1.388
C12:C13: 1.395
C13-N14: 1.401
N14-C15: 1.369
C15=O16: 1.216
C15-C17: 1.496
C17:C18: 1.379
C18:C19: 1.390
C19:N20: 1.332
N20:N21: 1.330
N21:C22: 1.330
C5-C3: 1.507
C13:C7: 1.404
C22:C17: 1.395
C3-H23: 1.079
C4-H24: 1.078
C4-H25: 1.081
C5-H26: 1.079
C10-H27: 1.079
C11-H28: 1.080
C12-H29: 1.076
N14-H30: 1.009
C18-H31: 1.080
C19-H32: 1.081
C22-H33: 1.082

angle: value (degrees)
N1-C2-C3: 177.8
C2-C3-C4: 117.6
C2-C3-C5: 117.3
C4-C3-C5: 58.8
C3-C4-C5: 60.2
C4-C5-O6: 118.8
C4-C5-C3: 61.1
O6-C5-C3: 115.9
C5-O6-C7: 115.3
O6-C7-C8: 123.1
O6-C7-C13: 117.1
C8-C7-C13: 119.6
C7-C8-Br9: 120.4
C7-C8-C10: 120.9